Distorted molecules: calculated positions (Å) and forces (kJ/mol/Å, ±0.9); atoms in the order of the SMILES, hydrogens last

**Nc1ccc([C@@H]2C(=O)NC(=O)[C@H]2CCO)cc1**

Energy above the relaxed shape: 1054.6 kJ/mol

Positions:
N1 0.113 -3.207 3.749
C2 -0.336 -2.402 2.571
C3 0.547 -2.775 1.374
C4 -0.008 -1.856 0.121
C5 -0.513 -0.853 0.319
C6 -0.866 0.160 -0.797
C7 -1.204 -0.571 -2.162
O8 -1.968 -1.447 -2.285
N9 -0.586 0.107 -3.145
C10 0.354 1.091 -2.703
O11 1.146 1.819 -3.149
C12 0.507 0.931 -0.926
C13 0.459 2.321 -0.281
C14 1.847 3.060 -0.565
O15 1.745 3.947 -1.579
C16 -1.171 -0.624 1.477
C17 -1.075 -1.243 2.768
H18 -0.007 -4.274 3.461
H19 -0.924 -3.248 4.365
H20 1.028 -3.736 1.239
H21 0.449 -2.124 -0.674
H22 -1.830 0.830 -0.613
H23 -0.694 -0.060 -3.961
H24 1.245 0.264 -1.019
H25 0.108 2.171 0.711
H26 -0.283 3.015 -0.585
H27 2.666 2.476 -0.408
H28 1.702 3.859 0.092
H29 1.731 3.350 -2.376
H30 -1.786 0.277 1.731
H31 -1.668 -1.098 3.720

Forces:
N1 -573.5 -241.6 76.7
C2 569.2 -368.5 2.9
C3 -610.3 429.4 -56.3
C4 1056.0 -1832.4 431.4
C5 -1134.4 1635.8 122.1
C6 54.5 -45.7 48.6
C7 106.9 260.0 302.2
O8 -168.0 -233.4 -60.4
N9 397.6 482.7 1056.5
C10 -105.3 -235.6 590.2
O11 114.7 137.5 -377.1
C12 -787.5 283.2 -477.2
C13 288.4 -158.3 -127.4
C14 -501.0 170.1 326.9
O15 60.8 -113.3 -515.0
C16 -294.9 354.1 703.5
C17 11.3 -131.4 -301.4
H18 84.4 257.2 37.8
H19 358.1 41.6 -140.5
H20 -3.8 20.0 15.2
H21 252.3 -176.5 -554.0
H22 218.8 -123.3 0.0
H23 -175.3 -264.8 -1253.4
H24 325.0 -190.3 96.4
H25 86.0 -12.0 151.1
H26 -84.1 16.4 -140.9
H27 235.0 -144.1 -8.0
H28 109.5 32.2 315.8
H29 -7.3 147.2 45.3
H30 39.6 -24.4 -159.7
H31 77.4 28.7 -151.3

**CCCC(OC)(OC)Oc1ccccc1**

Energy above the relaxed shape: 178.2 kJ/mol

Positions:
C1 -0.061 2.512 2.883
C2 -0.689 1.213 2.315
C3 0.026 0.606 1.118
C4 -0.675 -0.574 0.576
O5 -0.803 -1.583 1.443
C6 0.288 -2.139 2.104
O7 -1.897 -0.235 0.053
C8 -2.672 -1.266 -0.450
O9 0.055 -1.238 -0.510
C10 0.650 -0.499 -1.518
C11 -0.089 0.512 -2.136
C12 0.503 1.083 -3.250
C13 1.828 0.739 -3.692
C14 2.546 -0.206 -3.002
C15 1.921 -0.868 -1.909
H16 1.115 2.264 3.100
H17 -0.522 2.796 3.671
H18 -0.034 3.274 2.121
H19 -0.696 0.352 3.124
H20 -1.760 1.407 2.051
H21 0.012 1.359 0.274
H22 0.981 0.384 1.317
H23 0.697 -1.408 2.725
H24 0.957 -2.489 1.339
H25 -0.050 -2.926 2.710
H26 -3.554 -0.909 -0.803
H27 -2.103 -1.705 -1.328
H28 -2.958 -2.018 0.222
H29 -1.043 0.738 -1.887
H30 -0.013 1.867 -3.787
H31 2.234 1.248 -4.533
H32 3.559 -0.422 -3.263
H33 2.450 -1.572 -1.295

Forces:
C1 560.3 -378.4 -517.6
C2 -73.0 -120.6 151.5
C3 -333.3 311.1 -186.7
C4 53.9 -129.9 -195.7
O5 -253.9 -106.3 122.7
C6 9.8 36.4 -157.1
O7 -30.1 143.2 143.6
C8 265.7 -153.9 -191.5
O9 117.9 38.9 1.6
C10 -103.8 -35.1 86.8
C11 325.8 -79.7 -194.9
C12 123.4 23.5 -46.9
C13 -174.7 39.6 75.6
C14 -88.1 -55.0 103.8
C15 58.7 86.2 -54.0
H16 -270.7 72.1 -16.3
H17 -274.9 194.8 517.0
H18 -15.3 31.1 -17.2
H19 -15.2 181.3 -116.3
H20 83.8 -25.4 21.1
H21 25.9 -59.2 88.6
H22 349.5 -84.5 76.9
H23 117.6 105.1 100.9
H24 71.7 -24.5 6.0
H25 -60.4 -104.5 55.4
H26 -226.5 163.8 -105.1
H27 -79.7 5.9 95.2
H28 24.5 -104.8 126.1
H29 -250.6 59.9 93.5
H30 -9.5 -4.2 -6.6
H31 25.6 25.7 -44.3
H32 36.8 -22.8 -12.5
H33 8.7 -29.7 -3.9

**COc1ccc(-c2cccc(CF)c2)cc1**

Energy above the relaxed shape: 178.4 kJ/mol

Positions:
C1 2.886 4.180 1.390
O2 2.751 3.605 0.131
C3 1.847 2.645 0.050
C4 1.144 1.934 1.142
C5 0.411 0.884 0.902
C6 0.156 0.335 -0.440
C7 -0.684 -0.890 -0.601
C8 -1.634 -0.827 -1.718
C9 -2.472 -1.823 -1.982
C10 -2.482 -2.937 -1.067
C11 -1.715 -2.962 0.113
C12 -1.637 -4.047 1.080
F13 -1.324 -3.650 2.430
C14 -0.763 -1.917 0.353
C15 0.779 0.956 -1.407
C16 1.666 2.052 -1.239
H17 3.561 4.978 1.349
H18 1.941 4.527 1.884
H19 3.386 3.429 2.076
H20 1.316 2.324 2.149
H21 -0.202 0.448 1.768
H22 -1.582 0.013 -2.440
H23 -3.143 -1.895 -2.786
H24 -3.195 -3.789 -1.143
H25 -0.963 -4.808 0.733
H26 -2.631 -4.521 1.127
H27 -0.185 -1.880 1.199
H28 0.641 0.623 -2.489
H29 2.105 2.500 -2.041

Forces:
C1 -13.2 -138.8 238.7
O2 -8.3 106.7 4.9
C3 -163.8 -398.2 -145.5
C4 359.4 458.6 -14.2
C5 -387.7 -403.5 -38.9
C6 -83.2 -142.6 474.5
C7 -144.5 115.3 -64.0
C8 269.2 171.8 32.3
C9 -56.6 -341.1 197.0
C10 -52.6 -55.5 117.9
C11 161.3 252.0 -92.9
C12 -194.5 -130.3 131.7
F13 -8.8 -27.0 -189.8
C14 -207.6 61.2 -344.2
C15 191.8 161.5 -480.0
C16 -164.9 -18.6 364.9
H17 78.2 122.5 -47.6
H18 57.1 -37.5 -72.6
H19 -68.6 64.5 -45.8
H20 -35.3 -29.9 -24.2
H21 111.3 46.0 -130.0
H22 5.9 -40.6 81.6
H23 -58.2 33.8 -94.8
H24 45.6 79.4 -43.4
H25 70.6 -20.9 36.9
H26 30.3 -1.8 27.8
H27 126.1 -13.0 175.1
H28 22.7 28.8 150.1
H29 118.3 97.1 -205.5

**C=C/C=C/OCC=C**

Energy above the relaxed shape: 313.3 kJ/mol

Positions:
C1 3.019 -1.830 1.474
C2 1.826 -1.493 1.830
C3 0.915 -0.708 1.077
C4 -0.241 -0.277 1.378
O5 -1.111 0.367 0.452
C6 -0.873 0.814 -0.808
C7 -1.829 1.720 -1.532
C8 -2.418 1.243 -2.716
H9 3.702 -2.238 2.130
H10 3.526 -1.679 0.416
H11 1.357 -1.539 2.821
H12 1.271 -0.519 -0.183
H13 -0.689 -0.467 2.184
H14 0.117 1.424 -0.656
H15 -0.505 -0.041 -1.369
H16 -2.141 2.482 -0.784
H17 -2.273 0.366 -3.199
H18 -3.167 1.920 -3.100

Forces:
C1 291.5 -7.3 -341.5
C2 -284.4 166.2 159.8
C3 424.1 -46.5 -691.1
C4 -83.5 309.6 -733.9
O5 -236.2 -62.3 388.1
C6 537.9 74.9 -90.3
C7 -134.2 -320.2 7.5
C8 -18.3 506.4 410.4
H9 103.3 -103.2 137.9
H10 -162.7 -2.0 201.8
H11 107.1 -82.3 26.0
H12 -92.7 -40.8 376.0
H13 -362.3 -99.9 615.0
H14 -115.8 -44.9 -76.6
H15 -39.4 -7.0 -82.8
H16 -23.8 14.2 -159.4
H17 96.6 -241.9 -101.9
H18 -7.1 -13.2 -45.1